## Computed enthalpies of isomers (isolated molecules, 298.15 K, ±0.9 kJ/mol)

### C12H16N2

isomer: ΔH relative to the lowest isomer listed (kJ/mol)
C/N=C(/Cc1ccncc1)C1CCC1: 1
C/N=C(\Cc1ccncc1)C1CCC1: 0

### C10H22N6O4S

CO[C@]1(O[C@H]2O[C@]2(N)C(N)=O)C[C@@H](N(C)CNN)SCN1: 0
CO[C@]1(O[C@H]2O[C@@]2(N)C(N)=O)C[C@H](N(C)CNN)SCN1: 3
CO[C@]1(O[C@H]2O[C@@]2(N)C(N)=O)C[C@@H](N(C)CNN)SCN1: 14
CO[C@]1(O[C@H]2O[C@]2(N)C(N)=O)C[C@H](N(C)CNN)SCN1: 17

### C4H5FO2

CC(=O)/C=C(/O)F: 57
CC(=O)/C=C(\O)F: 0

### C6H9BrO2

C=C[C@H](O)OC/C=C/Br: 0
C=C[C@H](O)OC/C=C\Br: 1